Electron affinities of radicals (computed, isolated molecules, 298.15 K, ±0.03 eV)

radical: anion | electron affinity (eV)
- COC(=O)c1cccc(OCC[NH])c1: COC(=O)c1cccc(OCC[NH-])c1 | 1.295
- COC(=O)c1cccc(O[CH]S(C)(=O)=O)c1: COC(=O)c1cccc(O[CH-]S(C)(=O)=O)c1 | 2.351
- [CH2]S(=O)(=O)COc1cccc(C(=O)OC)c1: [CH2-]S(=O)(=O)COc1cccc(C(=O)OC)c1 | 2.650
- COCOc1cccc(C([O])=O)c1: COCOc1cccc(C(=O)[O-])c1 | 3.608
- [CH2]C(=O)c1cccc(OCOC)c1: [CH2-]C(=O)c1cccc(OCOC)c1 | 2.070